Geometry (calculated, gas phase, Å, at the energy minimum)

O=C(Nc1cccnc1)[C@H]1CC[C@H]2CCCCCC[C@H]2C1, C18H26N2O:

47
O=C(Nc1cccnc1)[C@H]1CC[C@H]2CCCCCC[C@H]2C1
C 3.68 -6.38 0.82
H -3.87 2.51 -1.04
H 2.55 0.24 -1.05
H 2.57 -1.99 1.49
H 1.57 -0.19 1.18
C 2.18 -4.82 -0.22
C 1.00 -0.47 0.28
N 4.10 -5.49 1.71
C -3.23 3.39 -1.08
H -0.82 -0.82 1.39
C -0.82 1.24 0.77
H -1.44 4.05 -2.05
H -1.91 4.36 0.33
C -2.04 3.14 -2.01
C 3.57 -4.27 1.65
C -2.32 1.36 1.02
H 4.12 -7.37 0.88
H -3.91 2.57 1.72
H -3.83 4.18 -1.54
H -0.38 3.16 -0.07
C 1.48 0.39 -0.89
C -0.30 2.12 -0.39
H -2.57 0.67 1.83
H 3.93 -3.55 2.38
O 0.66 -2.50 -0.94
H 1.44 -4.55 -0.96
H -1.70 1.04 -1.67
H -2.44 2.99 -3.02
C 1.19 1.85 -0.61
C 2.73 -6.09 -0.15
C -2.87 3.84 0.35
H 0.97 0.05 -1.79
C 2.62 -3.88 0.71
H 1.55 2.47 -1.44
H -3.60 4.59 0.67
H -0.30 1.57 1.68
C 1.24 -1.94 -0.03
H 1.74 2.17 0.28
H -2.86 0.99 0.15
C -2.87 2.73 1.41
C -0.48 -0.23 0.53
H -0.43 1.85 -2.52
H -2.35 3.09 2.30
H 2.43 -6.85 -0.85
H -1.03 -0.61 -0.33
C -1.12 1.96 -1.69
N 2.16 -2.55 0.77

Rotational constants (GHz): 0.995, 0.109, 0.107

O=C(Nc1cccnc1)[C@H]1CC[C@@H]2CCCCCC[C@@H]2C1, C18H26N2O:

47
O=C(Nc1cccnc1)[C@H]1CC[C@@H]2CCCCCC[C@@H]2C1
C -0.88 0.67 -4.84
C -0.26 -0.11 2.24
H -0.24 2.24 -2.69
H -0.07 -0.93 -0.62
H -2.38 -0.85 -4.80
H 0.07 -1.43 -3.10
H -1.09 1.90 -0.36
C 1.67 1.40 -0.65
C -0.29 -1.95 4.66
H -1.88 0.52 0.38
H -1.45 -2.27 -3.07
H 0.91 1.82 -4.99
H 1.20 0.20 -4.44
C -0.39 0.00 -1.08
H 2.72 1.44 -0.94
C -1.01 -1.28 -3.19
N 0.95 -0.83 6.92
H -0.82 -1.42 -5.32
C -1.49 -0.35 -2.07
O -0.87 -1.13 1.97
H -1.60 1.37 -4.41
H -0.76 -2.38 3.79
C 0.63 1.61 -2.90
C -0.20 -2.65 5.86
H -1.90 0.57 -2.49
C 0.52 1.05 -4.33
C 0.87 0.64 -1.73
H 1.50 -0.17 -2.10
H 1.48 2.29 -2.90
C 0.41 -2.06 6.96
C 0.86 -0.17 5.77
H -0.62 -3.64 5.95
H 1.30 0.82 5.76
H 1.32 2.43 -0.60
N 0.27 0.15 3.48
H -0.91 0.85 -5.92
C 0.26 -0.68 4.62
H 0.74 1.03 3.59
H -0.02 1.94 1.70
H -2.31 -0.81 -1.52
H 2.21 1.22 1.44
H 1.75 -0.29 0.68
C -0.92 0.90 0.03
H 0.49 -2.58 7.90
C 1.51 0.77 0.73
C 0.06 0.96 1.21
C -1.31 -0.77 -4.60

Rotational constants (GHz): 0.967, 0.115, 0.107

O=C(Nc1cccnc1)[C@H]1CCCCN1, C11H15N3O:

30
O=C(Nc1cccnc1)[C@H]1CCCCN1
H 1.03 -2.65 -5.50
H 0.66 -0.86 -0.14
H 1.78 0.52 1.36
N 0.84 0.30 1.65
C 0.32 -0.10 -3.38
H -0.86 -0.91 3.36
C 0.50 -0.78 -4.58
C -1.52 0.89 1.37
H 1.49 -0.19 3.56
H 0.99 1.50 3.40
O -0.34 1.85 -1.35
C -0.65 0.13 3.58
C -0.08 1.18 0.93
H -1.50 2.06 3.17
H 0.02 0.93 -3.35
H -1.78 -0.12 1.07
N 1.13 -2.79 -3.45
C 0.75 0.47 3.10
H 0.32 -0.27 -5.52
C -1.67 1.02 2.88
H 0.13 2.25 1.11
C 0.89 -2.11 -4.58
H 1.15 -2.71 -1.40
N 0.44 -0.27 -0.92
H -2.19 1.58 0.85
H -0.70 0.26 4.67
C 0.56 -0.81 -2.21
C 0.96 -2.14 -2.30
H -2.68 0.76 3.18
C 0.01 0.98 -0.57

Rotational constants (GHz): 1.578, 0.282, 0.258

O=C(Nc1cccnc1)[C@H]1CCCSC1, C11H14N2OS:

29
O=C(Nc1cccnc1)[C@H]1CCCSC1
C 0.57 0.92 2.28
O -1.04 -0.95 0.74
H -2.24 -0.33 -1.62
H 1.06 1.79 5.95
H 1.18 -1.81 -1.37
C -0.13 -0.11 -1.31
H -1.73 1.35 -1.50
H 1.11 1.30 0.34
C 0.41 -1.52 -3.36
C -1.45 0.37 -1.89
H 2.11 2.41 2.03
C 0.25 -1.49 -1.84
H 1.21 -0.84 -3.66
H -0.73 -1.14 -5.16
C 1.49 1.87 2.74
N 1.66 2.18 4.02
H 0.69 -2.53 -3.67
H -0.61 0.07 5.31
C -0.87 -1.12 -4.08
S -1.38 0.56 -3.68
C -0.03 0.57 4.55
C -0.27 -0.17 0.20
N 0.50 0.72 0.89
H -1.68 -1.81 -3.83
H 0.65 0.61 -1.58
H -0.52 -2.19 -1.53
C -0.21 0.25 3.21
C 0.91 1.53 4.91
H -0.92 -0.49 2.89

Rotational constants (GHz): 1.710, 0.209, 0.205

O=C(Nc1cccnc1)[C@H]1CCCc2cnnnc21, C13H13N5O:

32
O=C(Nc1cccnc1)[C@H]1CCCc2cnnnc21
C 2.78 2.34 0.91
C -4.47 -1.57 2.17
H 2.72 -0.51 -2.34
N 1.79 -0.04 1.50
H -5.28 -1.41 0.19
N 2.24 0.74 2.46
H 3.41 1.94 -1.93
O -1.00 -0.66 -1.64
H -1.35 -1.40 3.07
H -5.43 -1.71 2.65
C 1.45 1.22 -2.46
H -3.04 -1.09 -0.86
C -4.38 -1.40 0.80
H 0.41 1.47 -2.26
N -0.70 -1.06 0.59
C -3.14 -1.22 0.20
C 1.81 0.34 0.22
C 1.26 -0.64 -0.78
H 0.02 -1.07 1.30
N 2.74 1.93 2.18
H 3.20 3.33 0.76
C -0.27 -0.77 -0.67
C -2.02 -1.22 1.03
C 1.67 -0.27 -2.20
C 2.32 1.58 -0.15
H 2.13 3.10 -1.62
C 2.38 2.04 -1.58
N -3.40 -1.57 2.97
H 1.64 1.45 -3.51
H 1.09 -0.87 -2.90
H 1.66 -1.62 -0.52
C -2.21 -1.40 2.40

Rotational constants (GHz): 0.705, 0.241, 0.194